Acidities of FC(F)(F)c1n[nH]c(Cl)c1N=Cc1cccc2nsnc12 (computed, isolated molecules, 298.15 K, machine-learned potential, ±0.03 eV)

ion formed: atom, deprotonation enthalpy (eV)
- FC(F)(F)c1n[n-]c(Cl)c1N=Cc1cccc2nsnc12: N, 13.987